## Conformers (computed, isolated molecules, atoms numbered as in the SMILES, hydrogens last, machine-learned potential, ±0.1 kcal/mol)

### CC(=O)N(c1ccc(B(O)O)cc1)C(F)(F)F

conformer: shape, ΔE (kcal/mol)
1: C1-C2-N4-C5 9°; C2-N4-C5-C6 -94°; C7-C8-B9-O10 -5°; C8-B9-O10-H23 180°; C8-B9-O11-H24 -1°, 0.00
2: C1-C2-N4-C5 172°; C2-N4-C5-C6 82°; C7-C8-B9-O10 3°; C8-B9-O10-H23 -180°; C8-B9-O11-H24 1°, 0.23
3: C1-C2-N4-C5 -10°; C2-N4-C5-C6 -84°; C7-C8-B9-O10 1°; C8-B9-O10-H23 180°; C8-B9-O11-H24 180°, 1.33
4: C1-C2-N4-C5 173°; C2-N4-C5-C6 -98°; C7-C8-B9-O10 0°; C8-B9-O10-H23 180°; C8-B9-O11-H24 -180°, 1.89

### CC(=O)N(c1ccc(C=O)cn1)[Si](C)(C)C

1: C1-C2-N4-C5 -6°; C2-N4-C5-C6 118°; C7-C8-C9-O10 0°; C2-N4-Si13-C14 175°, 0.00
2: C1-C2-N4-C5 -1°; C2-N4-C5-C6 77°; C7-C8-C9-O10 180°; C2-N4-Si13-C14 179°, 1.02
3: C1-C2-N4-C5 -174°; C2-N4-C5-C6 -54°; C7-C8-C9-O10 -1°; C2-N4-Si13-C14 44°, 2.21